Enthalpies of homolysis, computed (gas phase, 298.15 K, ±3 kJ/mol):

**C#Cc1ccc(C(=O)c2nc(S(C)(=O)=O)ccc2Br)cc1**

bond	radicals formed	enthalpy of homolysis (kJ/mol)
C-C	[C]#C + CS(=O)(=O)c1ccc(Br)c(C(=O)c2cc[c]cc2)n1	584
C-H	[C]#Cc1ccc(C(=O)c2nc(S(C)(=O)=O)ccc2Br)cc1 + hydrogen atom ([H])	552
C-H	C#Cc1ccc(C(=O)c2nc(S(C)(=O)=O)[c]cc2Br)cc1 + hydrogen atom ([H])	485
C-H	C#Cc1[c]cc(C(=O)c2nc(S(C)(=O)=O)ccc2Br)cc1 + hydrogen atom ([H])	478
C-H	C#Cc1ccc(C(=O)c2nc(S(C)(=O)=O)c[c]c2Br)cc1 + hydrogen atom ([H])	476
C-H	C#Cc1c[c]c(C(=O)c2nc(S(C)(=O)=O)ccc2Br)cc1 + hydrogen atom ([H])	472
C-H	C#Cc1ccc(C(=O)c2nc(S([CH2])(=O)=O)ccc2Br)cc1 + hydrogen atom ([H])	438
C-C	C#Cc1cc[c]cc1 + CS(=O)(=O)c1ccc(Br)c([C]=O)n1	418
C-C	C#Cc1ccc([C]=O)cc1 + CS(=O)(=O)c1ccc(Br)[c]n1	384
C-Br	C#Cc1ccc(C(=O)c2[c]ccc(S(C)(=O)=O)n2)cc1 + bromine atom ([Br])	335
C-S	C#Cc1ccc(C(=O)c2n[c]ccc2Br)cc1 + C[S](=O)=O	323
C-S	C#Cc1ccc(C(=O)c2nc([S](=O)=O)ccc2Br)cc1 + methyl radical ([CH3])	309

**CCCC(O)C(O)C1CO1**

bond	radicals formed	enthalpy of homolysis (kJ/mol)
O-H	CCCC(O)C([O])C1CO1 + hydrogen atom ([H])	458
O-H	CCCC([O])C(O)C1CO1 + hydrogen atom ([H])	449
C-H	CCCC(O)C(O)C1[CH]O1 + hydrogen atom ([H])	439
C-H	CCCC(O)C(O)[C]1CO1 + hydrogen atom ([H])	432
C-H	[CH2]CCC(O)C(O)C1CO1 + hydrogen atom ([H])	425
C-H	CC[CH]C(O)C(O)C1CO1 + hydrogen atom ([H])	418
C-H	C[CH]CC(O)C(O)C1CO1 + hydrogen atom ([H])	414
C-O	CCC[CH]C(O)C1CO1 + hydroxyl radical ([OH])	409
C-O	CCCC(O)[CH]C1CO1 + hydroxyl radical ([OH])	396
C-H	CCC[C](O)C(O)C1CO1 + hydrogen atom ([H])	393
C-C	CCCC(O)[CH]O + [CH]1CO1	391
C-H	CCCC(O)[C](O)C1CO1 + hydrogen atom ([H])	390
C-C	methyl radical ([CH3]) + [CH2]CC(O)C(O)C1CO1	375
C-C	ethyl radical ([CH2]C) + [CH2]C(O)C(O)C1CO1	374
C-C	[CH2]CC + O[CH]C(O)C1CO1	362
C-C	CCC[CH]O + O[CH]C1CO1	346